Tautomeric equilibria (calculated, gas phase, 298.15 K, machine-learned potential, ±0.02 eV):

{"tautomer_a": "CC(C)c1ccc2c(c1)OC(=S)C2", "tautomer_b": "CC(C)c1ccc2cc(S)oc2c1", "delta_h_a_to_b_ev": 0.007, "delta_g_a_to_b_ev": -0.011}
{"tautomer_a": "C#CC(O)=CC=C", "tautomer_b": "C#CC(=O)CC=C", "delta_h_a_to_b_ev": -0.088, "delta_g_a_to_b_ev": -0.112}
{"tautomer_a": "C#CC(=O)C=CC", "tautomer_b": "C#CC(=O)CC=C", "delta_h_a_to_b_ev": 0.240, "delta_g_a_to_b_ev": 0.227}
{"tautomer_a": "C=COC(C=CC=C(C)O)N(C)C", "tautomer_b": "C=COC(C=CCC(C)=O)N(C)C", "delta_h_a_to_b_ev": -0.350, "delta_g_a_to_b_ev": -0.310}
{"tautomer_a": "C=COC(CC=CC(=C)O)N(C)C", "tautomer_b": "C=COC(C=CCC(C)=O)N(C)C", "delta_h_a_to_b_ev": -0.408, "delta_g_a_to_b_ev": -0.395}
{"tautomer_a": "C=COC(C=CCC(=C)O)N(C)C", "tautomer_b": "C=COC(C=CCC(C)=O)N(C)C", "delta_h_a_to_b_ev": -0.512, "delta_g_a_to_b_ev": -0.491}
{"tautomer_a": "C=COC(CC=CC(C)=O)N(C)C", "tautomer_b": "C=COC(C=CCC(C)=O)N(C)C", "delta_h_a_to_b_ev": 0.057, "delta_g_a_to_b_ev": 0.128}
{"tautomer_a": "C=C(O)NC1CCCCC1=C(O)OC", "tautomer_b": "COC(=O)C1CCCCC1NC(C)=O", "delta_h_a_to_b_ev": -2.246, "delta_g_a_to_b_ev": -2.269}
{"tautomer_a": "COC(O)=C1CCCCC1NC(C)=O", "tautomer_b": "COC(=O)C1CCCCC1NC(C)=O", "delta_h_a_to_b_ev": -0.948, "delta_g_a_to_b_ev": -0.963}
{"tautomer_a": "C=C(O)NC1CCCCC1C(=O)OC", "tautomer_b": "COC(=O)C1CCCCC1NC(C)=O", "delta_h_a_to_b_ev": -1.116, "delta_g_a_to_b_ev": -1.153}
{"tautomer_a": "COC(=O)C1CCCCC1N=C(C)O", "tautomer_b": "COC(=O)C1CCCCC1NC(C)=O", "delta_h_a_to_b_ev": -0.482, "delta_g_a_to_b_ev": -0.529}